Vibrations (computed, isolated molecules, harmonic):

C[S@@](=O)[C@@H]1C=C(c2ccco2)C1, C9H10O2S:

Vibrational wavenumbers, cm⁻¹: 44, 54, 69, 123, 146, 195, 214, 266, 300, 346, 411, 447, 470, 537, 605, 617, 687, 700, 753, 818, 838, 882, 883, 898, 920, 940, 948, 960, 975, 1018, 1026, 1090, 1106, 1115, 1124, 1187, 1194, 1219, 1220, 1255, 1280, 1329, 1339, 1430, 1453, 1470, 1476, 1514, 1586, 1697, 3043, 3061, 3065, 3124, 3148, 3158, 3222, 3259, 3270, 3294
Zero-point energy: 447.5 kJ/mol
Entropy at 298.15 K (vibrations below 60 cm^-1 counted as 60): 447.5 J/(mol K)
Rotational constants (GHz): 2.421, 0.385, 0.372

C[S@@](=O)[C@H]1C=C(c2ccco2)C1, C9H10O2S:

Vibrational wavenumbers, cm⁻¹: 49, 54, 63, 128, 158, 174, 210, 251, 326, 348, 382, 446, 457, 498, 605, 659, 694, 718, 755, 823, 842, 882, 884, 898, 928, 943, 953, 955, 972, 1025, 1028, 1087, 1105, 1109, 1118, 1180, 1194, 1213, 1230, 1254, 1278, 1329, 1338, 1430, 1454, 1474, 1477, 1513, 1584, 1694, 3041, 3063, 3067, 3124, 3146, 3158, 3216, 3259, 3270, 3293
Zero-point energy: 447.4 kJ/mol
Entropy at 298.15 K (vibrations below 60 cm^-1 counted as 60): 449.0 J/(mol K)
Rotational constants (GHz): 2.716, 0.358, 0.331

CO[C@@]1(S(=O)(=O)NC2(CO)CCC2)Cc2cncc(P(C)C)c2C1, C16H25N2O4PS:

Vibrational wavenumbers, cm⁻¹: 21, 28, 47, 51, 66, 73, 101, 126, 138, 142, 171, 184, 202, 204, 210, 211, 220, 234, 240, 245, 255, 267, 284, 294, 304, 322, 340, 356, 379, 395, 408, 419, 438, 476, 501, 512, 528, 543, 578, 596, 611, 633, 664, 683, 688, 729, 735, 760, 780, 804, 828, 835, 859, 868, 884, 900, 905, 916, 918, 935, 937, 945, 969, 970, 983, 1011, 1031, 1042, 1058, 1085, 1112, 1117, 1129, 1145, 1148, 1182, 1184, 1187, 1206, 1208, 1215, 1242, 1246, 1255, 1260, 1263, 1271, 1276, 1287, 1293, 1318, 1323, 1328, 1334, 1350, 1368, 1402, 1446, 1456, 1464, 1466, 1469, 1470, 1476, 1479, 1481, 1482, 1485, 1490, 1491, 1498, 1515, 1518, 1524, 1612, 1621, 3028, 3031, 3038, 3039, 3056, 3059, 3066, 3078, 3087, 3100, 3115, 3117, 3119, 3122, 3127, 3130, 3132, 3134, 3139, 3148, 3154, 3166, 3184, 3570, 3755
Zero-point energy: 1063.8 kJ/mol
Entropy at 298.15 K (vibrations below 60 cm^-1 counted as 60): 687.1 J/(mol K)
Rotational constants (GHz): 0.295, 0.168, 0.127

CN(C)/C=C/C(=O)C[SiH3], C6H13NOSi:

Vibrational wavenumbers, cm⁻¹: 34, 43, 103, 110, 127, 141, 168, 191, 223, 297, 342, 368, 454, 521, 538, 559, 621, 692, 773, 821, 865, 875, 937, 966, 967, 970, 1009, 1059, 1092, 1131, 1137, 1166, 1169, 1211, 1272, 1325, 1384, 1440, 1449, 1457, 1473, 1493, 1498, 1519, 1537, 1646, 1722, 2248, 2249, 2268, 3006, 3010, 3051, 3090, 3095, 3121, 3139, 3143, 3176, 3202
Zero-point energy: 470.7 kJ/mol
Entropy at 298.15 K (vibrations below 60 cm^-1 counted as 60): 451.7 J/(mol K)
Rotational constants (GHz): 2.629, 0.574, 0.517